Deprotonation enthalpies (calculated, gas phase, 298.15 K, ±0.02 eV)

**O=C1NC(=O)C(C2CC2)N1**

ion formed,atom,deprotonation enthalpy (eV)
O=C1[N-]C(=O)C(C2CC2)N1,N,14.777
O=C1[N-]C(C2CC2)C(=O)N1,N,14.950
O=c1[nH]c(=O)[c-](C2CC2)[nH]1,C,15.501

**O=C1NC(=O)C(C2CCC2)N1**

ion formed,atom,deprotonation enthalpy (eV)
O=C1[N-]C(=O)C(C2CCC2)N1,N,14.785
O=C1[N-]C(C2CCC2)C(=O)N1,N,14.978
O=c1[nH]c(=O)[c-](C2CCC2)[nH]1,C,15.515

**O=C1NC(=O)C(CCl)N1**

ion formed,atom,deprotonation enthalpy (eV)
O=C1[N-]C(=O)C(CCl)N1,N,14.528
O=C1[N-]C(CCl)C(=O)N1,N,14.853

**O=C1NC(=O)C(CF)N1**

ion formed,atom,deprotonation enthalpy (eV)
O=C1[N-]C(=O)C(CF)N1,N,14.566
O=C1[N-]C(CF)C(=O)N1,N,14.890
O=c1[nH]c(=O)[c-](CF)[nH]1,C,15.098